Snake of single atoms of C, C12, calculated:

Start (Å):
C (-0.06, -0.01, 0.14); C (0.73, 1.20, -0.01); C (1.72, 1.80, 0.09); C (2.69, 0.88, -0.05); C (3.45, -0.13, 0.02); C (4.18, -1.38, 0.02); C (5.43, -1.78, -0.00); C (6.27, -0.84, 0.06); C (7.00, 0.27, -0.08); C (7.73, 1.46, -0.00); C (9.08, 1.60, 0.03); C (9.76, 0.53, -0.04)

Relaxed: C12
Energy released: 8.3 eV, ±2%

Relaxed positions (Å):
C (-2.22, 0.18, 0.09); C (-0.93, 0.17, 0.07); C (0.37, 0.16, 0.04); C (1.64, 0.17, 0.03); C (2.92, 0.19, 0.01); C (4.19, 0.22, -0.00); C (5.48, 0.26, -0.01); C (6.75, 0.31, -0.01); C (8.03, 0.37, -0.01); C (9.30, 0.44, -0.01); C (10.59, 0.51, -0.01); C (11.88, 0.59, -0.00)

---

Snake of single atoms of H, H12:

Start (Å):
H -0.06 0.08 0.03
H 0.68 1.17 -0.00
H 1.71 1.72 -0.00
H 2.54 0.84 -0.05
H 3.32 -0.14 0.12
H 4.01 -1.24 -0.02
H 4.94 -1.68 0.06
H 5.92 -0.84 -0.12
H 6.50 0.40 0.03
H 7.29 1.45 0.01
H 8.37 1.46 0.10
H 9.25 0.47 0.07

Relaxed: 5 H2 and 2 H
Energy released: 739 kJ/mol, ±2%

Heated to 2200 K, 1.5 ps at each temperature: 6 H2 (hydrogen)

---

Spring of single atoms of C and F, C12F12:

Start (Å):
C (1.50, 1.10, 0.14); F (0.55, 1.83, 0.51); C (-0.73, 1.70, 0.74); F (-1.65, 1.05, 1.00); C (-1.74, -0.15, 1.20); F (-1.42, -1.19, 1.49); C (-0.38, -1.67, 1.81); F (0.83, -1.58, 2.07); C (1.59, -0.82, 2.28); F (1.94, 0.27, 2.51); C (1.16, 1.35, 2.71); F (0.28, 1.76, 2.98); C (-0.93, 1.67, 3.32); F (-1.79, 0.82, 3.50); C (-1.71, -0.55, 3.78); F (-1.12, -1.52, 3.99); C (-0.05, -1.81, 4.32); F (1.05, -1.59, 4.63); C (1.75, -0.49, 4.69); F (1.74, 0.59, 4.96); C (0.95, 1.59, 5.25); F (-0.20, 1.78, 5.46); C (-1.27, 1.40, 5.73); F (-1.85, 0.45, 5.91)

Relaxed: C2F3, 3 C2F2, CF2 (difluorocarbene), C2 and CF
Energy released: 11609 kJ/mol, ±2%

Heated to 2200 K, 1.5 ps at each temperature: C3F4, 3 C2F2, CF2 (difluorocarbene) and C2

---

Spring of single atoms of Li, Li24:

Start (Å):
Li 1.99 1.52 0.42
Li 0.77 2.47 0.72
Li -0.93 2.32 1.04
Li -2.20 1.29 1.28
Li -2.34 -0.28 1.73
Li -1.77 -1.74 1.95
Li -0.59 -2.45 2.32
Li 1.11 -2.30 2.74
Li 2.18 -1.17 3.05
Li 2.46 0.33 3.50
Li 1.67 1.86 3.73
Li 0.30 2.35 3.98
Li -1.23 2.11 4.35
Li -2.28 0.93 4.61
Li -2.46 -0.71 5.08
Li -1.45 -1.98 5.38
Li -0.10 -2.50 5.73
Li 1.57 -2.00 6.15
Li 2.41 -0.71 6.46
Li 2.35 0.79 6.68
Li 1.33 2.12 7.09
Li -0.23 2.58 7.50
Li -1.74 1.88 7.70
Li -2.47 0.40 8.06

Relaxed: Li24
Energy released: 4107 kJ/mol, ±2%

Relaxed positions (Å):
Li 1.06 0.07 1.46
Li 1.81 3.30 2.18
Li -1.16 2.26 2.03
Li -3.78 0.88 3.06
Li -1.86 -0.81 0.98
Li -3.00 -2.36 3.58
Li 0.10 -2.82 2.65
Li 2.31 -3.78 4.95
Li 3.24 -2.26 2.41
Li 3.52 0.78 3.03
Li 2.72 1.52 5.89
Li 0.84 1.46 3.84
Li -2.72 4.40 3.98
Li -1.92 2.00 4.75
Li -2.97 -0.21 6.04
Li -1.10 -0.46 3.60
Li -0.61 -2.38 5.70
Li 1.75 -1.12 4.44
Li 4.38 -1.40 5.10
Li 2.04 -1.51 7.20
Li 0.24 3.75 5.16
Li -1.98 2.76 7.30
Li -4.53 2.49 5.59
Li -0.05 0.55 6.34

Heated to 2200 K, 1.5 ps at each temperature: Li10, Li6, 2 Li2 and 4 Li